One bond to hydrogen stretched or pressed: computed positions (Å) and forces (eV/Å, ±0.009); atoms in the order of the SMILES, hydrogens last

molecule,bond,relaxed length (Å),length (Å),"force on H, away from its neighbour (eV/Å)",energy above the relaxed shape (eV)
CC(=O)CCOC[S@@](C)=O,C1–H12,1.086,0.999,3.787,0.151
C=CC/C(C=C)=N/O,C3–H12,1.091,1.199,-2.611,0.158
CN(C)c1cccnc1P(C)C,C6–H20,1.081,0.951,6.674,0.380

CC(=O)CCOC[S@@](C)=O

atom x y z Fx Fy Fz
C1 1.081 1.505 -1.965 -2.791 1.502 1.642
C2 0.107 0.450 -1.529 -0.074 0.069 0.048
O3 0.350 -0.736 -1.624 0.020 0.018 -0.011
C4 -1.224 0.957 -1.008 -0.011 -0.049 -0.006
C5 -2.107 -0.089 -0.352 0.002 0.033 0.015
O6 -1.831 -0.308 1.031 -0.008 -0.004 -0.014
C7 -0.709 -1.086 1.306 0.019 0.000 -0.024
S8 0.565 -0.037 2.094 -0.006 0.003 0.020
C9 1.831 -1.310 2.038 0.024 0.006 -0.028
O10 0.960 1.002 1.107 0.002 0.002 -0.013
H11 0.595 2.222 -2.627 -0.050 0.024 0.041
H12 1.859 1.082 -2.427 2.953 -1.603 -1.746
H13 1.418 2.037 -1.077 -0.054 0.019 0.020
H14 -1.046 1.788 -0.327 0.004 0.011 0.011
H15 -1.752 1.365 -1.877 0.002 -0.002 0.005
H16 -3.141 0.245 -0.367 0.000 -0.001 -0.003
H17 -2.035 -1.033 -0.896 0.000 -0.017 -0.003
H18 -0.276 -1.530 0.408 -0.010 0.008 0.009
H19 -0.958 -1.854 2.043 -0.005 -0.008 0.008
H20 2.004 -1.579 0.996 -0.003 0.005 0.027
H21 2.732 -0.886 2.473 -0.014 -0.004 -0.003
H22 1.509 -2.171 2.622 -0.003 -0.012 0.004

C=CC/C(C=C)=N/O

atom x y z Fx Fy Fz
C1 -1.965 1.349 1.195 0.043 -0.018 0.011
C2 -1.522 0.182 0.732 0.012 -0.084 0.049
C3 -0.174 -0.401 1.048 -0.339 -1.884 1.303
C4 0.577 -0.832 -0.183 -0.024 -0.071 0.083
C5 1.184 0.142 -1.089 -0.028 0.009 0.024
C6 1.130 1.464 -0.891 0.017 0.035 -0.011
N7 0.625 -2.105 -0.360 0.012 -0.044 -0.011
O8 1.310 -2.459 -1.532 0.006 0.013 -0.013
H9 -2.954 1.711 0.955 -0.016 0.009 -0.010
H10 -1.348 1.971 1.832 -0.007 -0.002 -0.001
H11 -2.162 -0.422 0.098 0.013 0.009 0.002
H12 -0.314 -1.379 1.727 0.317 2.126 -1.483
H13 0.417 0.319 1.616 -0.004 -0.062 0.057
H14 1.697 -0.257 -1.949 0.006 -0.013 -0.009
H15 0.611 1.900 -0.050 0.003 0.001 -0.004
H16 1.603 2.143 -1.587 -0.010 -0.019 0.014
H17 1.267 -3.416 -1.502 -0.001 -0.005 -0.002

CN(C)c1cccnc1P(C)C

atom x y z Fx Fy Fz
C1 -0.201 -2.218 1.745 0.007 -0.023 0.020
N2 0.116 -1.507 0.522 -0.011 0.017 -0.012
C3 1.068 -2.269 -0.282 0.003 -0.035 -0.029
C4 0.504 -0.153 0.698 0.011 -0.032 0.053
C5 1.070 0.329 1.873 -0.051 -0.018 -0.145
C6 1.447 1.666 1.948 -2.663 -2.392 -5.376
C7 1.252 2.470 0.839 -0.057 -0.093 -0.068
N8 0.671 2.036 -0.285 0.008 0.038 -0.012
C9 0.281 0.761 -0.355 0.005 0.016 -0.010
P10 -0.577 0.201 -1.888 -0.010 -0.005 0.004
C11 -0.773 1.808 -2.738 -0.003 -0.016 -0.014
C12 -2.275 0.014 -1.199 0.011 0.005 -0.013
H13 -0.662 -3.169 1.480 0.005 0.012 0.006
H14 0.682 -2.437 2.363 -0.019 0.008 -0.015
H15 -0.909 -1.641 2.337 0.010 0.000 -0.001
H16 1.275 -1.746 -1.212 -0.003 -0.002 0.011
H17 2.010 -2.433 0.257 -0.002 0.000 0.006
H18 0.630 -3.237 -0.524 0.014 0.023 0.007
H19 1.225 -0.328 2.717 0.003 0.010 0.013
H20 1.838 2.020 2.739 2.750 2.482 5.551
H21 1.549 3.511 0.849 -0.002 -0.012 0.002
H22 0.191 2.152 -3.104 0.013 0.005 -0.004
H23 -1.186 2.572 -2.082 -0.012 0.012 0.011
H24 -1.433 1.651 -3.592 0.003 0.000 0.004
H25 -2.960 -0.196 -2.020 -0.004 0.004 0.001
H26 -2.599 0.919 -0.686 0.000 -0.008 0.003
H27 -2.287 -0.827 -0.510 -0.002 0.003 0.005